## Computed reaction enthalpies from bond strengths (gas phase, 298.15 K, bond dissociation enthalpies in kJ/mol, ±2 kJ/mol)

NCCC(N)CF + O -> NCCC(N)CO + F
Broken: C-F in NCCC(N)CF 476.2, O-H in O 496.4
Formed: C-O in NCCC(N)CO 406.2, F-H in F 570.3
ΔH = 972.6 - 976.5 = -3.9 kJ/mol

NCCC(N)Oc1ccccc1 + C -> CCC(N)Oc1ccccc1 + CN
Broken: C-C in NCCC(N)Oc1ccccc1 351.5, C-H in C 438.0
Formed: C-C in CCC(N)Oc1ccccc1 382.9, C-H in CN 387.8
ΔH = 789.5 - 770.7 = 18.8 kJ/mol

NCCc1ccc(F)cc1 + OO -> OCCc1ccc(F)cc1 + NO
Broken: C-N in NCCc1ccc(F)cc1 363.1, O-O in OO 209.5
Formed: C-O in OCCc1ccc(F)cc1 399.6, N-O in NO 265.9
ΔH = 572.6 - 665.5 = -92.9 kJ/mol

NCCc1cccs1 + Cl -> NCCc1ccc(Cl)s1 + [H][H]
Broken: C-H in NCCc1cccs1 491.7, Cl-H in Cl 431.1
Formed: C-Cl in NCCc1ccc(Cl)s1 409.2, H-H in [H][H] 435.4
ΔH = 922.8 - 844.6 = 78.2 kJ/mol

Nc1ccc(C(N)CC2CC2)cc1 + ClCl -> Cl + Nc1ccc(C(N)CC2CC2)c(Cl)c1
Broken: H-C in Nc1ccc(C(N)CC2CC2)cc1 469.9, Cl-Cl in ClCl 242.0
Formed: H-Cl in Cl 431.1, C-Cl in Nc1ccc(C(N)CC2CC2)c(Cl)c1 404.3
ΔH = 711.9 - 835.4 = -123.5 kJ/mol

C#CC(O)Cc1ccc(C(F)(F)F)cc1 + O -> OC(F)(F)F + C#CC(O)Cc1ccccc1
Broken: C-C in C#CC(O)Cc1ccc(C(F)(F)F)cc1 463.4, O-H in O 496.4
Formed: C-O in OC(F)(F)F 479.6, C-H in C#CC(O)Cc1ccccc1 472.3
ΔH = 959.8 - 951.9 = 7.9 kJ/mol